Computed tautomeric equilibria (isolated molecules, 298.15 K, from a machine-learned potential, ±0.3 kcal/mol)

| tautomer A | tautomer B | ΔH (A to B) (kcal/mol) | ΔG (A to B) (kcal/mol) | B at equilibrium (%) |
| --- | --- | --- | --- | --- |
| COCNC(C)=O | C=C(O)NCOC | 24.5 | 24.9 | <1 |
| COCNC(C)=O | COCN=C(C)O | 11.6 | 12.7 | <1 |
| COCOC(C)=O | C=C(O)OCOC | 24.4 | 25.3 | <1 |
| COCOCC(=O)O | COCOC=C(O)O | 23.1 | 23.7 | <1 |
| COCOCC(C)=O | COCOC=C(C)O | 7.0 | 7.4 | <1 |
| COCOCC(C)=O | C=C(O)COCOC | 10.1 | 10.9 | <1 |
| COCOCC=O | COCOC=CO | 4.5 | 5.1 | <1 |
| COCOCCC(=O)O | COCOCC=C(O)O | 23.5 | 23.2 | <1 |